**Reaction enthalpies from bond strengths (calculated, isolated molecules, 298.15 K, bond dissociation enthalpies in kcal/mol, from a machine-learned potential, ±0.5 kcal/mol)**

CCC=CC=CN + hydrogen peroxide, OO -> water, O + CC(O)C=CC=CN; broken H-C in CCC=CC=CN 77.7, O-O in hydrogen peroxide, OO 50.1; formed H-O in water, O 118.6, C-O in CC(O)C=CC=CN 74.9; ΔH 127.8 - 193.5 = -65.7 kcal/mol